Calculated positions (Å), a relaxed molecule. Atoms in no particular order

| atom | x (Å) | y (Å) | z (Å) |
| --- | --- | --- | --- |
| H1 | -0.775 | 1.793 | 2.825 |
| H2 | -1.022 | -1.961 | -1.160 |
| O3 | -0.710 | -0.193 | -0.283 |
| H4 | 0.172 | 0.085 | 1.565 |
| C5 | 0.746 | -2.108 | 0.012 |
| H6 | -0.553 | 2.871 | -2.447 |
| H7 | 1.419 | -1.579 | 0.675 |
| H8 | 1.125 | 0.627 | 0.169 |
| C9 | -0.567 | 2.875 | -0.433 |
| H10 | -0.502 | 1.299 | -1.739 |
| H11 | 2.387 | -4.034 | -1.058 |
| H12 | 1.038 | -4.731 | 0.781 |
| H13 | 0.013 | -4.316 | -1.357 |
| C14 | -0.834 | 2.412 | 1.941 |
| C15 | -0.322 | -1.474 | -0.493 |
| C16 | 0.118 | 0.578 | 0.593 |
| N17 | -0.367 | 2.291 | -1.648 |
| O18 | -0.780 | 4.065 | -0.303 |
| H19 | -1.193 | 3.427 | 2.033 |
| Si20 | 1.065 | -3.874 | -0.420 |
| C21 | -0.461 | 1.949 | 0.748 |

Bonds of each atom but hydrogen, with their lengths:
O3: C15 1.355, C16 1.431
C5: H7 1.083, C15 1.341, Si20 1.846
C9: N17 1.363, O18 1.216, C21 1.504
C14: H1 1.081, H19 1.081, C21 1.333
C15: H2 1.083, O3 1.355, C5 1.341
C16: O3 1.431, H4 1.091, H8 1.094, C21 1.496
N17: H6 1.005, C9 1.363, H10 1.005
O18: C9 1.216
Si20: C5 1.846, H11 1.477, H12 1.476, H13 1.476
C21: C9 1.504, C14 1.333, C16 1.496

Double bonds: C5=C15, C9=O18, C14=C21

C15=C5 E: O3 and Si20 on opposite sides

SMILES: C=C(CO/C=C/[SiH3])C(N)=O

Atoms in the order of the SMILES: C14, C21, C16, O3, C15, C5, Si20, C9, N17, O18